**Calculated electron affinities of radicals (gas phase, 298.15 K, from a machine-learned potential, ±0.6 kcal/mol)**

radical	anion	electron affinity (kcal/mol)
[CH2]C(=O)NCC(N)C(=O)NCOC(C)=O	[CH2-]C(=O)NCC(N)C(=O)NCOC(C)=O	49.0
CC(=O)[N]CC(N)C(=O)NCOC(C)=O	CC(=O)[N-]CC(N)C(=O)NCOC(C)=O	78.1
CC(=O)NC[C](N)C(=O)NCOC(C)=O	CC(=O)NC[C-](N)C(=O)NCOC(C)=O	41.9
CC(=O)NCC([NH])C(=O)NCOC(C)=O	CC(=O)NCC([NH-])C(=O)NCOC(C)=O	47.7
CC(=O)NCC(N)C(=O)[N]COC(C)=O	CC(=O)NCC(N)C(=O)[N-]COC(C)=O	82.1
[CH2]C(=O)OCNC(=O)C(N)CNC(C)=O	[CH2-]C(=O)OCNC(=O)C(N)CNC(C)=O	55.4
C[C]1CC(C)OC1=O	C[C-]1CC(C)OC1=O	35.0
[C]#CC(CC=O)CC(F)F	[C-]#CC(CC=O)CC(F)F	79.4
C#CC([CH]C=O)CC(F)F	C#CC([CH-]C=O)CC(F)F	54.3
[CH2]C(=O)NCNC(=O)C(F)CC(N)=O	[CH2-]C(=O)NCNC(=O)C(F)CC(N)=O	53.4
CC(=O)[N]CNC(=O)C(F)CC(N)=O	CC(=O)[N-]CNC(=O)C(F)CC(N)=O	76.0
CC(=O)NC[N]C(=O)C(F)CC(N)=O	CC(=O)NC[N-]C(=O)C(F)CC(N)=O	87.5
CC(=O)NCNC(=O)[C](F)CC(N)=O	CC(=O)NCNC(=O)[C-](F)CC(N)=O	51.5
CC(=O)NCNC(=O)C(F)[CH]C(N)=O	CC(=O)NCNC(=O)C(F)[CH-]C(N)=O	59.4
CC(=O)NCNC(=O)C(F)CC([NH])=O	CC(=O)NCNC(=O)C(F)CC([NH-])=O	84.8
C=Cc1nc(F)cc(C[NH])n1	C=Cc1nc(F)cc(C[NH-])n1	34.1
[O]P(=O)(O)OCC(O)CCc1ccccc1	O=P([O-])(O)OCC(O)CCc1ccccc1	110.5
[CH2]C(=O)OC(=C)COC=C[Si](C)(C)C	C=C(COC=C[Si](C)(C)C)OC([CH2-])=O	54.0